Bond dissociation enthalpy by substituent, calculated (gas phase, 298.15 K, ±0.5 kcal/mol)

substituent: molecule; product; bond dissociation enthalpy (kcal/mol)
dimethylamino: CN(C)c1cccnc1C(F)(F)F; CN(C)c1c[c]cnc1C(F)(F)F + [H]; 112.6
amino: Nc1cccnc1C(F)(F)F; Nc1c[c]cnc1C(F)(F)F + [H]; 113.3
isopropyl: CC(C)c1cccnc1C(F)(F)F; CC(C)c1c[c]cnc1C(F)(F)F + [H]; 113.4
benzyl: FC(F)(F)c1ncccc1Cc1ccccc1; FC(F)(F)c1nc[c]cc1Cc1ccccc1 + [H]; 113.4
methylthio: CSc1cccnc1C(F)(F)F; CSc1c[c]cnc1C(F)(F)F + [H]; 113.4
acetamido: CC(=O)Nc1cccnc1C(F)(F)F; CC(=O)Nc1c[c]cnc1C(F)(F)F + [H]; 113.4
ethyl: CCc1cccnc1C(F)(F)F; CCc1c[c]cnc1C(F)(F)F + [H]; 113.5
bromo: FC(F)(F)c1ncccc1Br; FC(F)(F)c1nc[c]cc1Br + [H]; 113.7
fluoro: Fc1cccnc1C(F)(F)F; Fc1c[c]cnc1C(F)(F)F + [H]; 113.7
4-cyanophenyl: N#Cc1ccc(-c2cccnc2C(F)(F)F)cc1; N#Cc1ccc(-c2c[c]cnc2C(F)(F)F)cc1 + [H]; 113.8
chloro: FC(F)(F)c1ncccc1Cl; FC(F)(F)c1nc[c]cc1Cl + [H]; 113.8
methylsulfonyl: CS(=O)(=O)c1cccnc1C(F)(F)F; CS(=O)(=O)c1c[c]cnc1C(F)(F)F + [H]; 114.3

H: CC(O)Cl; C[CH]Cl + [OH]; 96.3
isopropenyl: C=C(C)CC(O)Cl; C=C(C)C[CH]Cl + [OH]; 96.7
4-cyanophenyl: N#Cc1ccc(CC(O)Cl)cc1; N#Cc1ccc(C[CH]Cl)cc1 + [OH]; 96.8
mercapto: OC(Cl)CS; [OH] + SC[CH]Cl; 97.2
ethynyl: C#CCC(O)Cl; C#CC[CH]Cl + [OH]; 97.3
carboxy: O=C(O)CC(O)Cl; O=C(O)C[CH]Cl + [OH]; 98.2
hydroxymethyl: OCCC(O)Cl; OCC[CH]Cl + [OH]; 98.8
amino: NCC(O)Cl; NC[CH]Cl + [OH]; 99.6

trimethylsilyl: C[Si](C)(C)C(Cl)CCC(F)F; C[Si](C)(C)C(Cl)[CH]CC(F)F + [H]; 97.6
acetamido: CC(=O)NC(Cl)CCC(F)F; CC(=O)NC(Cl)[CH]CC(F)F + [H]; 98.9
methoxycarbonyl: COC(=O)C(Cl)CCC(F)F; COC(=O)C(Cl)[CH]CC(F)F + [H]; 99.0
4-aminophenyl: Nc1ccc(C(Cl)CCC(F)F)cc1; Nc1ccc(C(Cl)[CH]CC(F)F)cc1 + [H]; 99.1
isopropenyl: C=C(C)C(Cl)CCC(F)F; C=C(C)C(Cl)[CH]CC(F)F + [H]; 99.1
H: FC(F)CCCCl; FC(F)C[CH]CCl + [H]; 99.1
chloro: FC(F)CCC(Cl)Cl; FC(F)C[CH]C(Cl)Cl + [H]; 99.4